Calculated vibrations (isolated molecules, harmonic)

CCOc1nncnc1COCO[C@@]1(F)OC[C@@H](N)S1, C10H15FN4O4S

Frequencies (harmonic, cm-1): 25, 36, 46, 61, 72, 84, 88, 119, 146, 174, 182, 215, 222, 257, 264, 293, 314, 325, 341, 373, 394, 430, 433, 440, 472, 508, 529, 546, 597, 621, 633, 646, 661, 752, 768, 790, 793, 823, 836, 882, 908, 927, 951, 970, 986, 1008, 1020, 1030, 1058, 1079, 1083, 1104, 1124, 1137, 1151, 1180, 1184, 1197, 1208, 1254, 1260, 1262, 1283, 1294, 1305, 1337, 1337, 1378, 1389, 1406, 1409, 1415, 1430, 1452, 1458, 1482, 1495, 1506, 1507, 1517, 1537, 1591, 1610, 1654, 3052, 3056, 3060, 3076, 3094, 3099, 3104, 3126, 3128, 3133, 3152, 3166, 3214, 3479, 3573
Zero-point energy: 715.3 kJ/mol
Entropy at 298.15 K (vibrations below 60 cm^-1 counted as 60): 593.0 J/(mol K)
Rotational constants (GHz): 0.443, 0.274, 0.219

FC(F)c1cccc(CSc2ccccn2)c1, C13H11F2NS

Frequencies (harmonic, cm-1): 15, 19, 23, 49, 111, 119, 161, 183, 199, 246, 317, 346, 361, 406, 431, 438, 474, 487, 500, 552, 591, 627, 685, 703, 726, 741, 747, 769, 789, 834, 870, 889, 927, 931, 965, 979, 998, 1003, 1007, 1018, 1064, 1094, 1112, 1115, 1130, 1155, 1169, 1183, 1192, 1199, 1266, 1273, 1292, 1314, 1322, 1347, 1392, 1404, 1452, 1453, 1482, 1493, 1528, 1606, 1630, 1642, 1660, 3071, 3083, 3139, 3176, 3176, 3191, 3196, 3205, 3211, 3213, 3219
Zero-point energy: 556.8 kJ/mol
Entropy at 298.15 K (vibrations below 60 cm^-1 counted as 60): 512.6 J/(mol K)
Rotational constants (GHz): 0.593, 0.303, 0.227

CC[C@@H]1N[C@@H]1CO, C5H11NO

Frequencies (harmonic, cm-1): 78, 103, 161, 219, 274, 298, 448, 479, 546, 647, 767, 788, 836, 907, 958, 970, 1030, 1053, 1060, 1095, 1121, 1159, 1196, 1245, 1256, 1281, 1317, 1349, 1359, 1414, 1419, 1472, 1489, 1498, 1508, 1517, 1531, 3007, 3036, 3042, 3066, 3100, 3113, 3121, 3128, 3149, 3543, 3702
Zero-point energy: 423.8 kJ/mol
Entropy at 298.15 K (vibrations below 60 cm^-1 counted as 60): 361.5 J/(mol K)
Rotational constants (GHz): 4.394, 1.804, 1.567

CC[C@@H]1N[C@H]1CO, C5H11NO

Frequencies (harmonic, cm-1): 91, 107, 169, 216, 241, 324, 387, 461, 536, 638, 769, 815, 836, 894, 970, 989, 1035, 1063, 1071, 1114, 1126, 1163, 1182, 1239, 1242, 1267, 1313, 1351, 1362, 1389, 1418, 1453, 1494, 1501, 1507, 1516, 1521, 3002, 3023, 3040, 3065, 3087, 3115, 3122, 3138, 3150, 3517, 3739
Zero-point energy: 423.3 kJ/mol
Entropy at 298.15 K (vibrations below 60 cm^-1 counted as 60): 361.8 J/(mol K)
Rotational constants (GHz): 5.278, 1.482, 1.354

CO[C@@]1(S(N)(=O)=O)CCON1C, C5H12N2O4S

Frequencies (harmonic, cm-1): 71, 78, 133, 166, 172, 189, 216, 228, 277, 285, 305, 312, 325, 370, 441, 451, 472, 522, 571, 597, 672, 720, 779, 821, 860, 882, 939, 949, 1009, 1063, 1065, 1090, 1109, 1148, 1155, 1180, 1194, 1214, 1224, 1239, 1246, 1275, 1318, 1368, 1414, 1453, 1479, 1492, 1496, 1500, 1512, 1518, 1532, 1597, 3028, 3053, 3062, 3092, 3126, 3129, 3154, 3154, 3158, 3164, 3535, 3651
Zero-point energy: 508.4 kJ/mol
Entropy at 298.15 K (vibrations below 60 cm^-1 counted as 60): 455.1 J/(mol K)
Rotational constants (GHz): 1.269, 0.797, 0.709